Computed positions (Å), a relaxed molecule. Atoms in the order of the SMILES, hydrogens last

CC(C)/C=N/OC(=O)CN(C)C

atom x y z
C1 -1.928 2.382 0.967
C2 -2.086 1.401 2.118
C3 -1.615 2.007 3.441
C4 -1.368 0.109 1.890
N5 -0.684 -0.076 0.834
O6 -0.100 -1.368 0.878
C7 0.676 -1.653 -0.216
O8 1.205 -2.726 -0.241
C9 0.795 -0.584 -1.297
N10 1.622 -0.932 -2.421
C11 1.103 -2.028 -3.222
C12 3.026 -1.098 -2.093
H13 -0.882 2.659 0.843
H14 -2.273 1.955 0.028
H15 -2.500 3.286 1.171
H16 -3.146 1.146 2.227
H17 -0.562 2.283 3.378
H18 -2.188 2.904 3.670
H19 -1.735 1.307 4.268
H20 -1.424 -0.670 2.648
H21 1.175 0.324 -0.827
H22 -0.211 -0.343 -1.640
H23 0.067 -1.819 -3.489
H24 1.148 -2.997 -2.714
H25 1.682 -2.090 -4.143
H26 3.598 -1.151 -3.020
H27 3.231 -1.999 -1.505
H28 3.370 -0.229 -1.535

Double bonds: C4=N5, C7=O8

Angles: C1–C2–C3 112°, C1–C2–C4 113°, C3–C2–C4 109°, C2–C4–N5 121°, C4–N5–O6 109°, N5–O6–C7 113°, O6–C7–O8 117°, O6–C7–C9 118°, O8–C7–C9 125°, C7–C9–N10 115°, C9–N10–C11 114°, C9–N10–C12 114°, C11–N10–C12 113°

C4=N5 E: C2 and O6 on opposite sides